Conformers, computed (gas phase, atoms numbered as in the SMILES, hydrogens last, machine-learned potential, ±0.1 kcal/mol):

**N[C@@H](Nc1ccc(F)cc1)C(=O)O**

conformer: shape | energy above the lowest (kcal/mol)
1: H14-N1-C2-N3 -174°; N1-C2-N3-C4 -87°; C2-N3-C4-C5 -153°; N1-C2-C11-O12 -127°; C2-C11-O13-H22 180°; hydrogen bond N3-H···O12 2.17 Å | 0.00
2: H14-N1-C2-N3 87°; N1-C2-N3-C4 -87°; C2-N3-C4-C5 -63°; N1-C2-C11-O12 35°; C2-C11-O13-H22 9° | 0.53
3: H14-N1-C2-N3 168°; N1-C2-N3-C4 -156°; C2-N3-C4-C5 157°; N1-C2-C11-O12 82°; C2-C11-O13-H22 -9° | 1.15
4: H14-N1-C2-N3 -52°; N1-C2-N3-C4 -82°; C2-N3-C4-C5 26°; N1-C2-C11-O12 21°; C2-C11-O13-H22 -177° | 1.21
5: H14-N1-C2-N3 56°; N1-C2-N3-C4 -177°; C2-N3-C4-C5 -165°; N1-C2-C11-O12 118°; C2-C11-O13-H22 -179° | 1.84

**NC[C@@H](NCl)C(=O)O**

1: H9-N1-C2-C3 -75°; N1-C2-C3-N4 176°; C2-C3-N4-Cl5 -85°; C2-C3-C6-O7 -143°; C3-C6-O8-H15 -3°; hydrogen bond O8-H···N1 1.77 Å | 0.00
2: H9-N1-C2-C3 -176°; N1-C2-C3-N4 -59°; C2-C3-N4-Cl5 -72°; C2-C3-C6-O7 158°; C3-C6-O8-H15 -7°; hydrogen bond O8-H···N1 1.74 Å | 0.84
3: H9-N1-C2-C3 77°; N1-C2-C3-N4 59°; C2-C3-N4-Cl5 -156°; C2-C3-C6-O7 76°; C3-C6-O8-H15 -4°; hydrogen bond N4-H···N1 2.25 Å | 1.58
4: H9-N1-C2-C3 -61°; N1-C2-C3-N4 67°; C2-C3-N4-Cl5 -168°; C2-C3-C6-O7 -92°; C3-C6-O8-H15 -178° | 2.25
5: H9-N1-C2-C3 -50°; N1-C2-C3-N4 64°; C2-C3-N4-Cl5 -173°; C2-C3-C6-O7 91°; C3-C6-O8-H15 178° | 3.29